**Torsional profiles of C#CCOC=C, calculated (gas phase, the rest relaxed at each angle, atoms numbered as in the SMILES, hydrogens last, ±0.004 eV)**

C3-O4-C5-C6 angle (degrees),torsional energy (eV)
-120,0.168
-60,0.232
0,0.000
60,0.232
120,0.168
180,0.110